**Calculated proton affinities (isolated molecules, 298.15 K, ±2 kJ/mol)**

[N-]=[N+]=NC(=O)CC1CCC1

{"ion_formed": "[N-]=[N+]=NC(=[OH+])CC1CCC1", "atom": "O", "proton_affinity_kj_per_mol": 833.2}

[N-]=[N+]=NC(=O)CC1CO1

{"ion_formed": "[N-]=[N+]=NC(=[OH+])CC1CO1", "atom": "O", "proton_affinity_kj_per_mol": 854.7}

[N-]=[N+]=NC(=O)CC=O

{"ion_formed": "[N-]=[N+]=NC(=[OH+])CC=O", "atom": "O", "proton_affinity_kj_per_mol": 837.3}

[N-]=[N+]=NC(=O)CCCO

{"ion_formed": "[N-]=[N+]=NC(=[OH+])CCCO", "atom": "O", "proton_affinity_kj_per_mol": 888.3}

[N-]=[N+]=NC(=O)CCF

{"ion_formed": "[N-]=[N+]=NC(=[OH+])CCF", "atom": "O", "proton_affinity_kj_per_mol": 822.2}

[N-]=[N+]=NC(=O)CCc1ccccc1

{"ion_formed": "[N-]=[N+]=NC(=[OH+])CCc1ccccc1", "atom": "O", "proton_affinity_kj_per_mol": 852.5}